Computed conformers of c1ncc(/N=N/c2cnno2)s1 (isolated molecules, atoms numbered as in the SMILES, hydrogens last, ±0.1 kcal/mol)

conformer: shape, ΔE (kcal/mol)
- 1: C3-C4-N5-N6 180°; N5-N6-C7-C8 180°, 0.00
- 2: C3-C4-N5-N6 0°; N5-N6-C7-C8 -1°, 3.50
- 3: C3-C4-N5-N6 -1°; N5-N6-C7-C8 -180°, 3.51